Computed isomers (gas phase, 298.15 K)

C7H10O2 (±0.8 kJ/mol):

isomer: ΔH relative to the lowest isomer listed (kJ/mol)
- CCC(=O)/C=C/CC=O: 0
- CCC(=O)/C=C\CC=O: 0

C11H12FNO3 (±3 kJ/mol):

- CC(=O)NC[C@H](C(=O)O)c1ccc(F)cc1: 0
- CC(=O)OCNC(=O)Cc1ccc(F)cc1: 28
- CC(=O)NCC(=O)OCc1ccc(F)cc1: 47
- CC(=O)C[C@H](Nc1ccc(F)cc1)C(=O)O: 67
- CC(=O)NCC(=O)[C@H](O)c1ccc(F)cc1: 81
- CC(=O)COc1cc(/C(C)=N/O)ccc1F: 304
- COc1ccc(CC(=O)O/N=C\CF)cc1: 317
- O=CC[C@H](CF)Cc1ccc([N+](=O)[O-])cc1: 386

C11H12O (±0.9 kJ/mol):

- C=C(C)/C=C/Oc1ccccc1: 0
- C=C(C)/C=C\Oc1ccccc1: 5

C11H11ClO (±2 kJ/mol):

- CC(C)c1cc2ccc(Cl)cc2o1: 0
- O=C(/C=C/Cc1ccccc1)CCl: 63
- C=C[C@H](O)/C=C/c1ccc(Cl)cc1: 118
- C=C(Cl)CO/C=C\c1ccccc1: 143
- C=COC/C=C/c1ccc(Cl)cc1: 144
- C/C(=C/[C@H]1CO1)c1ccc(Cl)cc1: 159
- CC#CCOCc1ccc(Cl)cc1: 210
- OCC[C@H]1C=C1c1ccc(Cl)cc1: 236

C4H10N4Si (±1.7 kJ/mol):

- C[Si](C)(C)n1ncnn1: 0
- C[Si](C)(C)n1cnnn1: 10
- C[Si](C)(C)c1nnn[nH]1: 66
- C[Si](C)(C)c1nn[nH]n1: 68

C14H19F (±3 kJ/mol):

- C[C@H]1C[C@@H](Cc2ccccc2)CC[C@@H]1F: 0
- Cc1ccc([C@@H]2CC[C@@H](CF)CC2)cc1: 14
- CC[C@@H]1CC[C@@H](c2ccc(F)cc2)CC1: 17
- FC[C@@H]1CC[C@@H](Cc2ccccc2)CC1: 20
- CC(C)[C@H]1CC[C@H](c2ccc(F)cc2)C1: 35
- CC(C)(C)[C@H]1CC[C@@H]1c1ccc(F)cc1: 97